## Calculated vibrations (gas phase, harmonic)

### COC(=O)[C@@H]1CCCC[C@@H]2SCN[C@@H]21, C10H17NO2S

Frequencies (harmonic, cm-1): 44, 56, 74, 118, 136, 157, 187, 228, 233, 251, 288, 311, 344, 376, 431, 437, 476, 515, 566, 648, 678, 712, 740, 752, 807, 835, 846, 871, 898, 916, 937, 979, 989, 1027, 1040, 1052, 1088, 1104, 1132, 1137, 1160, 1171, 1186, 1192, 1213, 1224, 1247, 1255, 1274, 1286, 1300, 1333, 1347, 1353, 1366, 1380, 1394, 1403, 1411, 1422, 1478, 1479, 1488, 1496, 1500, 1500, 1502, 1509, 1524, 1797, 3013, 3016, 3028, 3035, 3052, 3052, 3066, 3066, 3071, 3072, 3073, 3076, 3096, 3145, 3148, 3179, 3524
Zero-point energy: 707.7 kJ/mol
Entropy at 298.15 K (vibrations below 60 cm^-1 counted as 60): 485.2 J/(mol K)
Rotational constants (GHz): 0.918, 0.457, 0.361

### COC(=O)[C@@H]1CCCC[C@@H]2SCN[C@H]21, C10H17NO2S

Frequencies (harmonic, cm-1): 28, 60, 80, 116, 140, 159, 187, 218, 237, 252, 295, 298, 325, 370, 383, 445, 483, 514, 539, 609, 697, 705, 755, 778, 816, 833, 858, 873, 923, 924, 954, 964, 1004, 1030, 1055, 1079, 1082, 1109, 1133, 1145, 1157, 1170, 1186, 1191, 1211, 1220, 1240, 1258, 1261, 1286, 1301, 1325, 1330, 1361, 1374, 1381, 1389, 1398, 1404, 1429, 1479, 1486, 1490, 1494, 1496, 1503, 1506, 1507, 1508, 1790, 3016, 3027, 3032, 3036, 3039, 3048, 3061, 3066, 3070, 3078, 3079, 3081, 3086, 3148, 3148, 3180, 3486
Zero-point energy: 707.4 kJ/mol
Entropy at 298.15 K (vibrations below 60 cm^-1 counted as 60): 486.0 J/(mol K)
Rotational constants (GHz): 0.928, 0.449, 0.335

### COC(=O)[C@@H]1CCCC[C@H]2SCN[C@H]21, C10H17NO2S

Frequencies (harmonic, cm-1): 24, 61, 89, 101, 149, 158, 193, 225, 234, 253, 285, 296, 324, 362, 370, 417, 486, 507, 558, 620, 701, 727, 756, 775, 798, 848, 865, 869, 896, 943, 949, 980, 987, 1032, 1044, 1064, 1089, 1118, 1132, 1142, 1151, 1160, 1186, 1191, 1209, 1222, 1235, 1262, 1267, 1289, 1312, 1322, 1348, 1354, 1366, 1387, 1393, 1397, 1406, 1424, 1479, 1484, 1489, 1490, 1496, 1496, 1501, 1506, 1508, 1794, 3016, 3020, 3021, 3033, 3047, 3055, 3064, 3066, 3068, 3073, 3079, 3080, 3082, 3148, 3148, 3180, 3481
Zero-point energy: 707.1 kJ/mol
Entropy at 298.15 K (vibrations below 60 cm^-1 counted as 60): 486.4 J/(mol K)
Rotational constants (GHz): 0.870, 0.459, 0.332

### CC(=O)N[C@@H]1CC[C@@H](C(F)(F)F)[C@H](C(C)=O)C1, C11H16F3NO2

Frequencies (harmonic, cm-1): 35, 40, 50, 55, 64, 70, 108, 137, 147, 161, 181, 221, 250, 258, 289, 306, 348, 388, 389, 426, 455, 460, 480, 533, 562, 571, 606, 617, 628, 665, 711, 804, 846, 879, 902, 934, 959, 979, 984, 1013, 1017, 1035, 1060, 1070, 1102, 1126, 1146, 1153, 1168, 1177, 1202, 1225, 1257, 1268, 1288, 1293, 1312, 1322, 1347, 1360, 1369, 1390, 1397, 1402, 1406, 1419, 1426, 1471, 1479, 1484, 1491, 1495, 1502, 1509, 1545, 1743, 1777, 3013, 3032, 3040, 3046, 3048, 3057, 3057, 3068, 3087, 3097, 3107, 3111, 3138, 3155, 3166, 3644
Zero-point energy: 703.5 kJ/mol
Entropy at 298.15 K (vibrations below 60 cm^-1 counted as 60): 569.6 J/(mol K)
Rotational constants (GHz): 0.802, 0.258, 0.221

### C[C@@H](c1nn[nH]n1)[C@@H]1CCSCC[C@@H]2C[C@@H]3NCC[C@@H]3[C@H]21, C15H25N5S

Frequencies (harmonic, cm-1): 43, 46, 60, 75, 96, 112, 138, 148, 158, 192, 222, 231, 240, 256, 269, 291, 315, 328, 348, 386, 394, 423, 454, 479, 524, 553, 579, 593, 610, 632, 648, 662, 691, 710, 735, 790, 808, 824, 833, 856, 867, 884, 891, 919, 924, 954, 964, 1000, 1006, 1009, 1031, 1034, 1043, 1055, 1056, 1069, 1088, 1094, 1098, 1122, 1125, 1131, 1148, 1151, 1154, 1175, 1186, 1196, 1198, 1220, 1239, 1248, 1251, 1254, 1266, 1281, 1289, 1295, 1302, 1312, 1324, 1329, 1336, 1343, 1349, 1355, 1363, 1365, 1376, 1388, 1398, 1404, 1410, 1413, 1420, 1447, 1467, 1477, 1480, 1484, 1490, 1495, 1501, 1504, 1514, 1530, 1539, 2971, 2983, 3004, 3006, 3019, 3031, 3035, 3036, 3041, 3044, 3046, 3050, 3054, 3054, 3076, 3080, 3086, 3092, 3097, 3118, 3119, 3123, 3134, 3574, 3663
Zero-point energy: 1060.6 kJ/mol
Entropy at 298.15 K (vibrations below 60 cm^-1 counted as 60): 580.4 J/(mol K)
Rotational constants (GHz): 0.406, 0.250, 0.204